Reaction enthalpies from bond strengths, computed (isolated molecules, 298.15 K, bond dissociation enthalpies in kJ/mol, machine-learned potential, ±2 kJ/mol)

CC(=O)Nc1csc(C)n1 + chloromethane (CCl) -> N-methylacetamide (CNC(C)=O) + Cc1nc(Cl)cs1
Broken: N-C in CC(=O)Nc1csc(C)n1 482.2, C-Cl in chloromethane (CCl) 349.7
Formed: N-C in N-methylacetamide (CNC(C)=O) 394.4, C-Cl in Cc1nc(Cl)cs1 405.8
ΔH = 831.9 - 800.2 = 31.7 kJ/mol